## Conformers, calculated (isolated molecules, atoms numbered as in the SMILES, hydrogens last, from a machine-learned potential, ±0.1 kcal/mol)

### COC(=O)OC(=O)[C@H]1[C@H](N)[C@H]1/C(C)=N/O

| conformer | shape | energy above the lowest (kcal/mol) |
| --- | --- | --- |
| 1 | C1-O2-C3-O4 -5°; O2-C3-O5-C6 -77°; C3-O5-C6-O7 -4°; O5-C6-C8-C9 161°; C8-C9-N10-H21 89° | 0.00 |
| 2 | C1-O2-C3-O4 -5°; O2-C3-O5-C6 -78°; C3-O5-C6-O7 -3°; O5-C6-C8-C9 158°; C8-C9-N10-H21 -153° | 0.02 |
| 3 | C1-O2-C3-O4 -1°; O2-C3-O5-C6 155°; C3-O5-C6-O7 -34°; O5-C6-C8-C9 -174°; C8-C9-N10-H21 -158° | 0.21 |
| 4 | C1-O2-C3-O4 2°; O2-C3-O5-C6 -138°; C3-O5-C6-O7 21°; O5-C6-C8-C9 153°; C8-C9-N10-H21 89° | 0.50 |
| 5 | C1-O2-C3-O4 2°; O2-C3-O5-C6 -162°; C3-O5-C6-O7 -151°; O5-C6-C8-C9 41°; C8-C9-N10-H21 78° | 2.70 |

### COC(=O)OC(=O)[C@H]1[C@H](N)[C@H]1/C(C)=N\O

| conformer | shape | energy above the lowest (kcal/mol) |
| --- | --- | --- |
| 1 | C1-O2-C3-O4 -1°; O2-C3-O5-C6 141°; C3-O5-C6-O7 -28°; O5-C6-C8-C9 159°; C8-C9-N10-H21 -153° | 0.00 |
| 2 | C1-O2-C3-O4 1°; O2-C3-O5-C6 -135°; C3-O5-C6-O7 18°; O5-C6-C8-C9 153°; C8-C9-N10-H21 88° | 0.24 |
| 3 | C1-O2-C3-O4 -5°; O2-C3-O5-C6 -76°; C3-O5-C6-O7 -5°; O5-C6-C8-C9 158°; C8-C9-N10-H21 92° | 0.78 |
| 4 | C1-O2-C3-O4 2°; O2-C3-O5-C6 -169°; C3-O5-C6-O7 -133°; O5-C6-C8-C9 151°; C8-C9-N10-H21 -148° | 1.95 |
| 5 | C1-O2-C3-O4 0°; O2-C3-O5-C6 153°; C3-O5-C6-O7 169°; O5-C6-C8-C9 -167°; C8-C9-N10-H21 -155° | 2.17 |

### COC(=O)OC(=O)[C@H]1[C@H](N)[C@@H]1/C(C)=N/O

| conformer | shape | energy above the lowest (kcal/mol) |
| --- | --- | --- |
| 1 | C1-O2-C3-O4 -1°; O2-C3-O5-C6 137°; C3-O5-C6-O7 -20°; O5-C6-C8-C9 138°; C8-C9-N10-H21 80° | 0.00 |
| 2 | C1-O2-C3-O4 -1°; O2-C3-O5-C6 137°; C3-O5-C6-O7 -18°; O5-C6-C8-C9 144°; C8-C9-N10-H21 -43° | 0.28 |
| 3 | C1-O2-C3-O4 5°; O2-C3-O5-C6 81°; C3-O5-C6-O7 2°; O5-C6-C8-C9 141°; C8-C9-N10-H21 109° | 0.95 |
| 4 | C1-O2-C3-O4 2°; O2-C3-O5-C6 -170°; C3-O5-C6-O7 -132°; O5-C6-C8-C9 138°; C8-C9-N10-H21 81°; hydrogen bond N10-H···N14 2.29 Å | 0.98 |

### O=[N+]([O-])[C@H](CO)Cc1ccc(C(F)(F)F)cc1

| conformer | shape | energy above the lowest (kcal/mol) |
| --- | --- | --- |
| 1 | O1-N2-C4-C5 -153°; N2-C4-C5-O6 -74°; C4-C5-O6-H21 66°; N2-C4-C7-C8 -173°; C4-C7-C8-C9 -90°; hydrogen bond O6-H···O3 2.15 Å | 0.00 |
| 2 | O1-N2-C4-C5 7°; N2-C4-C5-O6 65°; C4-C5-O6-H21 -76°; N2-C4-C7-C8 66°; C4-C7-C8-C9 -82°; hydrogen bond O6-H···O1 2.24 Å | 1.04 |
| 3 | O1-N2-C4-C5 -123°; N2-C4-C5-O6 -75°; C4-C5-O6-H21 57°; N2-C4-C7-C8 -60°; C4-C7-C8-C9 -87°; hydrogen bond O6-H···O3 2.15 Å | 1.09 |
| 4 | O1-N2-C4-C5 -163°; N2-C4-C5-O6 59°; C4-C5-O6-H21 -75°; N2-C4-C7-C8 -173°; C4-C7-C8-C9 -102°; hydrogen bond O6-H···O3 2.26 Å | 1.39 |
| 5 | O1-N2-C4-C5 -172°; N2-C4-C5-O6 177°; C4-C5-O6-H21 -174°; N2-C4-C7-C8 64°; C4-C7-C8-C9 -85° | 2.36 |

### O/N=C/c1cc(NO)c2nccc(S)c2c1

| conformer | shape | energy above the lowest (kcal/mol) |
| --- | --- | --- |
| 1 | H17-O1-N2-C3 180°; N2-C3-C4-C5 -1°; C5-C6-N7-O8 -31°; C6-N7-O8-H21 121°; C12-C13-S14-H24 0° | 0.00 |
| 2 | H17-O1-N2-C3 180°; N2-C3-C4-C5 0°; C5-C6-N7-O8 -31°; C6-N7-O8-H21 122°; C12-C13-S14-H24 -145° | 1.00 |
| 3 | H17-O1-N2-C3 180°; N2-C3-C4-C5 -177°; C5-C6-N7-O8 -31°; C6-N7-O8-H21 125°; C12-C13-S14-H24 150° | 1.58 |
| 4 | H17-O1-N2-C3 180°; N2-C3-C4-C5 178°; C5-C6-N7-O8 -32°; C6-N7-O8-H21 124°; C12-C13-S14-H24 -151° | 1.69 |
| 5 | H17-O1-N2-C3 179°; N2-C3-C4-C5 2°; C5-C6-N7-O8 -25°; C6-N7-O8-H21 -55°; C12-C13-S14-H24 -145° | 3.24 |

### O/N=C\c1cc(NO)c2nccc(S)c2c1

| conformer | shape | energy above the lowest (kcal/mol) |
| --- | --- | --- |
| 1 | H17-O1-N2-C3 -179°; N2-C3-C4-C5 -1°; C5-C6-N7-O8 32°; C6-N7-O8-H21 -121°; C12-C13-S14-H24 0° | 0.00 |
| 2 | H17-O1-N2-C3 180°; N2-C3-C4-C5 176°; C5-C6-N7-O8 30°; C6-N7-O8-H21 -125°; C12-C13-S14-H24 -154° | 0.14 |
| 3 | H17-O1-N2-C3 179°; N2-C3-C4-C5 178°; C5-C6-N7-O8 -31°; C6-N7-O8-H21 124°; C12-C13-S14-H24 -154° | 0.25 |
| 4 | H17-O1-N2-C3 -180°; N2-C3-C4-C5 6°; C5-C6-N7-O8 31°; C6-N7-O8-H21 -122°; C12-C13-S14-H24 -147° | 0.89 |